Bond lengths and angles, computed (isolated molecules, atoms numbered as in the SMILES, hydrogens last):

C/C(=N\O)[C@@H]1CO1

bond: length (Å)
- C1-C2: 1.495
- C2=N3: 1.278
- N3-O4: 1.402
- C2-C5: 1.485
- C5-C6: 1.456
- C6-O7: 1.434
- O7-C5: 1.434

angle: value (degrees)
- C1-C2-N3: 124.6
- C1-C2-C5: 119.2
- N3-C2-C5: 116.2
- C2-N3-O4: 110.7
- C2-C5-C6: 121.5
- C2-C5-O7: 114.9
- C6-C5-O7: 59.5
- C5-C6-O7: 59.5
- C6-O7-C5: 61.0

C=C(C(=O)O)[C@@H]1N(B(O)O)[C@@H](OC)N[C@H]2CSCC[C@@]21C

bond: length (Å)
- C1=C2: 1.338
- C2-C3: 1.492
- C3=O4: 1.211
- C3-O5: 1.343
- C2-C6: 1.518
- C6-N7: 1.468
- N7-B8: 1.453
- B8-O9: 1.362
- B8-O10: 1.363
- N7-C11: 1.445
- C11-O12: 1.397
- O12-C13: 1.421
- C11-N14: 1.447
- N14-C15: 1.464
- C15-C16: 1.520
- C16-S17: 1.806
- S17-C18: 1.809
- C18-C19: 1.523
- C19-C20: 1.535
- C20-C21: 1.535
- C20-C6: 1.554
- C20-C15: 1.542

angle: value (degrees)
- C1-C2-C3: 118.5
- C1-C2-C6: 129.3
- C3-C2-C6: 112.1
- C2-C3-O4: 124.4
- C2-C3-O5: 114.3
- O4-C3-O5: 121.3
- C2-C6-N7: 108.5
- C2-C6-C20: 120.6
- N7-C6-C20: 110.2
- C6-N7-B8: 120.3
- C6-N7-C11: 111.2
- B8-N7-C11: 124.5
- N7-B8-O9: 122.7
- N7-B8-O10: 120.7

C=C(C(=O)O)[C@@H]1N(B(O)O)[C@H](OC)N[C@@H]2CSCC[C@@]12C

bond: length (Å)
- C1=C2: 1.335
- C2-C3: 1.484
- C3=O4: 1.207
- C3-O5: 1.350
- C2-C6: 1.515
- C6-N7: 1.482
- N7-B8: 1.456
- B8-O9: 1.362
- B8-O10: 1.368
- N7-C11: 1.463
- C11-O12: 1.411
- O12-C13: 1.425
- C11-N14: 1.436
- N14-C15: 1.457
- C15-C16: 1.520
- C16-S17: 1.802
- S17-C18: 1.806
- C18-C19: 1.521
- C19-C20: 1.536
- C20-C21: 1.532
- C20-C6: 1.555
- C20-C15: 1.539

angle: value (degrees)
- C1-C2-C3: 120.2
- C1-C2-C6: 123.9
- C3-C2-C6: 115.9
- C2-C3-O4: 124.7
- C2-C3-O5: 113.6
- O4-C3-O5: 121.7
- C2-C6-N7: 109.9
- C2-C6-C20: 111.2
- N7-C6-C20: 113.4
- C6-N7-B8: 115.6
- C6-N7-C11: 115.7
- B8-N7-C11: 114.4
- N7-B8-O9: 122.4
- N7-B8-O10: 119.4

CC(C)N(Cc1c(S)cccc1C(F)(F)F)[C@@]12CCC[C@@H]1CC2

bond: length (Å)
- C1-C2: 1.523
- C2-C3: 1.531
- C2-N4: 1.477
- N4-C5: 1.455
- C5-C6: 1.518
- C6:C7: 1.403
- C7-S8: 1.775
- C7:C9: 1.399
- C9:C10: 1.383
- C10:C11: 1.387
- C11:C12: 1.389
- C12-C13: 1.507
- C13-F14: 1.335
- C13-F15: 1.345
- C13-F16: 1.342
- N4-C17: 1.462
- C17-C18: 1.532
- C18-C19: 1.528
- C19-C20: 1.529
- C20-C21: 1.523
- C21-C22: 1.546
- C22-C23: 1.544
- C12:C6: 1.406
- C21-C17: 1.576
- C23-C17: 1.566

angle: value (degrees)
- C1-C2-C3: 110.0
- C1-C2-N4: 112.0
- C3-C2-N4: 114.7
- C2-N4-C5: 114.1
- C2-N4-C17: 113.6
- C5-N4-C17: 112.9
- N4-C5-C6: 113.4
- C5-C6-C7: 121.3
- C5-C6-C12: 121.0
- C7-C6-C12: 117.6
- C6-C7-S8: 121.8
- C6-C7-C9: 120.0
- S8-C7-C9: 118.2
- C7-C9-C10: 121.3

Cc1ccc([C@@H]2CO2)[nH]1

bond: length (Å)
- C1-C2: 1.489
- C2:C3: 1.374
- C3:C4: 1.425
- C4:C5: 1.373
- C5-C6: 1.469
- C6-C7: 1.466
- C7-O8: 1.432
- C5:N9: 1.370
- N9:C2: 1.371
- O8-C6: 1.436

angle: value (degrees)
- C1-C2-C3: 131.1
- C1-C2-N9: 121.7
- C3-C2-N9: 107.1
- C2-C3-C4: 107.9
- C3-C4-C5: 107.0
- C4-C5-C6: 131.9
- C4-C5-N9: 107.8
- C6-C5-N9: 120.2
- C5-C6-C7: 121.7
- C5-C6-O8: 115.1
- C7-C6-O8: 59.1
- C6-C7-O8: 59.4
- C7-O8-C6: 61.5
- C5-N9-C2: 110.2

O=C(O)COC(=O)C[N+](=O)[O-]

bond: length (Å)
- O1=C2: 1.197
- C2-O3: 1.341
- C2-C4: 1.512
- C4-O5: 1.418
- O5-C6: 1.345
- C6=O7: 1.195
- C6-C8: 1.509
- C8-N9: 1.486
- N9=O10: 1.220
- N9-O11: 1.218

angle: value (degrees)
- O1-C2-O3: 124.7
- O1-C2-C4: 125.2
- O3-C2-C4: 110.1
- C2-C4-O5: 110.1
- C4-O5-C6: 114.0
- O5-C6-O7: 125.2
- O5-C6-C8: 109.1
- O7-C6-C8: 125.7
- C6-C8-N9: 109.1
- C8-N9-O10: 116.2
- C8-N9-O11: 117.6
- O10-N9-O11: 126.2